Proton affinities of CC(=O)Oc1ccc(Cl)o1 (computed, gas phase, 298.15 K, ±0.5 kcal/mol):

ion formed: atom, proton affinity (kcal/mol)
CC(=[OH+])Oc1ccc(Cl)o1: O, 188.2